Proton affinities, calculated (isolated molecules, 298.15 K, ±2 kJ/mol)

COCS(=O)(=O)NCN:

ion formed	atom	proton affinity (kJ/mol)
COCS(=O)(=O)NC[NH3+]	N	912

COCS(=O)(=O)NCO:

ion formed	atom	proton affinity (kJ/mol)
C[OH+]CS(=O)(=O)NCO	O	825
COCS(=O)(=O)NC[OH2+]	O	818
COCS(=O)(=[OH+])NCO	O	809

COCS(=O)(=O)NCOC(C)=O:

ion formed	atom	proton affinity (kJ/mol)
COCS(=O)(=O)NCOC(C)=[OH+]	O	859
C[OH+]CS(=O)(=O)NCOC(C)=O	O	844
COCS(=O)(=O)NC[OH+]C(C)=O	O	789

COCS(=O)(=O)NCS:

ion formed	atom	proton affinity (kJ/mol)
COCS(=O)(=[OH+])NCS	O	813
COCS(=O)(=O)NC[SH2+]	S	807
C[OH+]CS(=O)(=O)NCS	O	787

COCS(=O)(=O)NCS(C)(=O)=O:

ion formed	atom	proton affinity (kJ/mol)
C[OH+]CS(=O)(=O)NCS(C)(=O)=O	O	853
COCS(=O)(=O)NCS(C)(=O)=[OH+]	O	838
COCS(=O)(=[OH+])NCS(C)(=O)=O	O	835

COCS(=O)(=O)NCSC:

ion formed	atom	proton affinity (kJ/mol)
C[OH+]CS(=O)(=O)NCSC	O	839
COCS(=O)(=O)NC[SH+]C	S	839
COCS(=O)(=[OH+])NCSC	O	810

COCS(=O)(=O)NCc1ccccc1:

ion formed	atom	proton affinity (kJ/mol)
COCS(=O)(=[OH+])NCc1ccccc1	O	827
C[OH+]CS(=O)(=O)NCc1ccccc1	O	822

CS(=O)(=O)CNS(=O)(=O)CBr:

ion formed	atom	proton affinity (kJ/mol)
CS(=O)(=[OH+])CNS(=O)(=O)CBr	O	817
CS(=O)(=O)CNS(=O)(=[OH+])CBr	O	816

CS(=O)(=O)CNS(=O)(=O)CC#N:

ion formed	atom	proton affinity (kJ/mol)
CS(=O)(=[OH+])CNS(=O)(=O)CC#N	O	816
CS(=O)(=O)CNS(=O)(=O)CC#[NH+]	N	790
CS(=O)(=O)CNS(=O)(=[OH+])CC#N	O	762

CS(=O)(=O)CNS(=O)(=O)CC(=O)O:

ion formed	atom	proton affinity (kJ/mol)
CS(=O)(=O)CNS(=O)(=O)CC(O)=[OH+]	O	848
CS(=O)(=[OH+])CNS(=O)(=O)CC(=O)O	O	842
CS(=O)(=O)CNS(=O)(=[OH+])CC(=O)O	O	836

CS(=O)(=O)CNS(=O)(=O)CC(F)(F)F:

ion formed	atom	proton affinity (kJ/mol)
CS(=O)(=[OH+])CNS(=O)(=O)CC(F)(F)F	O	813
CS(=O)(=O)CNS(=O)(=[OH+])CC(F)(F)F	O	792

CS(=O)(=O)CNS(=O)(=O)CC(N)=O:

ion formed	atom	proton affinity (kJ/mol)
CS(=O)(=O)CNS(=O)(=O)CC(N)=[OH+]	O	898
CS(=O)(=[OH+])CNS(=O)(=O)CC(N)=O	O	852
CS(=O)(=O)CNS(=O)(=[OH+])CC(N)=O	O	851